Computed enthalpies of isomers of C12H16S (isolated molecules, 298.15 K, machine-learned potential, ±0.2 kcal/mol):

isomer,ΔH relative to the lowest isomer listed (kcal/mol)
C=C[C@@H](C)C[C@H](C=C)c1cccs1,0.0
C=C[C@@H](C)C[C@@H](C=C)c1cccs1,0.7